Geometry of O=Cc1cccc(/C=C\CC2CC2)c1, C13H14O (calculated, gas phase, Å, at the energy minimum)

28
O=Cc1cccc(/C=C\CC2CC2)c1 C13H14O
O -3.000 -0.354 1.878
C -2.189 -0.303 2.775
C -0.727 -0.396 2.586
C 0.111 -0.328 3.695
C 1.487 -0.437 3.524
C 2.011 -0.600 2.249
C 1.182 -0.647 1.118
C 1.793 -0.821 -0.211
C 1.439 -0.207 -1.348
C 0.365 0.821 -1.534
C -0.783 0.303 -2.367
C -0.668 0.334 -3.865
C -1.610 1.272 -3.157
C -0.195 -0.560 1.307
H -2.516 -0.179 3.823
H -0.314 -0.200 4.683
H 2.147 -0.395 4.378
H 3.081 -0.687 2.117
H 2.637 -1.500 -0.245
H 1.997 -0.464 -2.242
H 0.002 1.182 -0.572
H 0.798 1.681 -2.053
H -1.308 -0.547 -1.950
H -1.094 -0.480 -4.430
H 0.235 0.755 -4.283
H -2.670 1.087 -3.245
H -1.332 2.315 -3.105
H -0.879 -0.642 0.473

Rotational constants (GHz): 1.039, 0.413, 0.307